Electron affinities of radicals (calculated, isolated molecules, 298.15 K, machine-learned potential, ±2 kJ/mol)

radical                  anion                     electron affinity (kJ/mol)
C=C([O])Cc1ccc(N)cc1     C=C([O-])Cc1ccc(N)cc1     187.7
C=C(O)Cc1ccc([NH])cc1    C=C(O)Cc1ccc([NH-])cc1    183.1
[CH2]C(=O)CC(O)C(F)(F)F  [CH2-]C(=O)CC(O)C(F)(F)F  263.9
CC(=O)[CH]C(O)C(F)(F)F   CC(=O)[CH-]C(O)C(F)(F)F   262.6
CC(=O)CC([O])C(F)(F)F    CC(=O)CC([O-])C(F)(F)F    300.0
[NH]S(=O)(=O)C1CNOC1     [NH-]S(=O)(=O)C1CNOC1     342.6
NS(=O)(=O)[C]1CNOC1      NS(=O)(=O)[C-]1CNOC1      216.5